Computed electron affinities of radicals (gas phase, 298.15 K, machine-learned potential, ±2 kJ/mol):

radical                    anion                       electron affinity (kJ/mol)
[NH]CCc1cccc(C2CC2)c1      [NH-]CCc1cccc(C2CC2)c1      96
[NH]CCc1cccc(F)c1          [NH-]CCc1cccc(F)c1          103
[NH]CCc1cccc(-c2ccccc2)c1  [NH-]CCc1cccc(-c2ccccc2)c1  104
[NH]CCc1cccc(CO)c1         [NH-]CCc1cccc(CO)c1         121
NCCc1cccc(C[O])c1          NCCc1cccc(C[O-])c1          214